**Geometry, computed (gas phase, Å, at the energy minimum)**

62
C23H38S
C 2.871 -0.317 -2.132
H -1.529 -0.143 0.653
H 0.009 3.502 0.605
H -1.312 -1.889 -0.731
H 0.382 -1.515 1.008
C 2.600 -4.047 -2.935
H -0.893 -0.257 3.224
H -0.952 4.953 0.449
C 2.916 -1.949 -4.148
C -0.717 -1.482 -1.550
H -1.291 -0.711 -2.062
H -1.517 3.506 4.792
H 4.148 -3.689 -4.418
H -2.723 1.246 -0.699
C -1.348 2.484 2.909
C -1.993 2.662 4.287
C -1.975 3.195 -0.221
C -1.957 1.276 2.176
C 0.714 -1.118 -1.079
H 3.262 -4.839 -2.588
H 1.147 0.898 -1.674
H -0.661 -3.559 -2.444
H -2.493 4.160 2.224
C -1.929 1.416 5.156
C 3.232 -1.695 -2.674
C -1.938 0.035 3.078
H -3.006 1.513 1.942
C 1.366 -0.111 -2.024
H -3.655 0.474 4.297
C -2.592 0.253 4.434
C 2.551 -2.865 -1.934
H 3.307 0.453 -2.773
H -0.884 1.166 5.363
H -2.988 3.391 0.140
H 3.327 -0.187 -1.146
H -1.068 1.503 -1.198
C -1.002 3.898 0.724
H 1.890 -1.659 -4.380
H -2.530 -0.660 5.028
H -0.877 4.550 2.767
H 2.557 -3.882 -5.131
H 4.313 -1.833 -2.561
H 3.137 -3.099 -1.042
C -1.450 3.825 2.181
C 3.090 -3.463 -4.279
H 0.115 -2.298 -3.411
C -0.109 -2.622 -2.397
H -3.044 2.939 4.143
H -0.287 2.254 3.063
C -1.282 0.903 0.839
C 0.932 -0.796 0.395
H 1.991 -0.914 0.640
C 1.126 -2.571 -1.464
H -2.411 1.600 6.117
H -2.428 -0.789 2.553
H 0.916 -0.204 -3.015
H 3.571 -1.389 -4.815
H 0.902 -3.220 -0.610
C -1.771 1.687 -0.385
S 0.548 0.872 0.987
H -1.919 3.647 -1.212
H 1.610 -4.489 -3.043

Structure: C1CC[C@H]2[C@H](C1)CCCC[C@H]2SC[C@@]12CC[C@@H]3CCC[C@@H]3[C@@H]1CC2

62
C23H38S
H 0.117 0.403 5.455
H -2.587 0.648 -1.034
S 1.862 -1.177 -0.350
H -1.867 -2.504 -1.121
H 0.333 -2.361 1.368
H 0.193 0.392 -0.975
H -0.099 0.070 1.788
H 0.209 -3.274 -3.265
C 1.511 1.672 3.601
C 0.913 -0.463 -3.443
C -1.980 2.300 -3.569
H -1.481 3.260 -3.442
H -1.564 -1.716 2.814
H 1.783 -0.024 -2.952
C -3.054 0.657 -2.022
C -3.162 2.112 -2.570
H 1.293 -1.143 -4.208
H 3.328 2.833 3.558
H -1.262 -1.638 -3.960
C -0.093 -0.036 4.477
C -2.142 0.005 -3.051
H -4.117 2.261 -3.070
C 0.520 -1.902 2.338
C 0.815 -0.410 2.165
H -2.721 -0.037 -3.984
C 2.952 2.210 1.543
C -0.037 -2.795 -2.318
C -0.664 -2.146 3.265
C 0.064 -1.238 -2.425
C 1.108 0.194 3.555
H -2.217 -3.388 -2.618
H -0.538 -1.079 -0.338
C 1.928 -0.119 1.135
H -0.957 0.502 4.070
H 1.413 -2.394 2.740
H -0.335 0.299 -5.082
H 1.485 1.970 4.652
H -2.332 2.242 -4.601
C 0.237 -0.693 -1.002
H -4.027 0.177 -1.934
C 0.068 0.662 -4.132
C -1.393 -1.307 -2.923
H -0.675 1.326 -2.258
H 0.720 1.503 -4.372
C 1.965 1.368 0.740
H 0.758 2.286 3.097
H -1.314 -1.634 5.264
H 1.953 -0.374 3.970
H 3.557 1.124 3.310
C -1.089 1.109 -3.246
H 2.892 -0.406 1.568
H -0.843 -3.218 3.366
H 3.965 2.025 1.179
C -0.436 -1.511 4.628
H 0.511 -3.274 -1.509
C -1.579 -2.634 -2.163
H 0.394 -2.020 5.128
H -3.109 2.840 -1.762
C 2.906 1.964 3.051
H 2.740 3.263 1.341
H 0.960 1.782 0.851
H 2.221 1.454 -0.317

Structure: C1CC[C@H]2[C@H](C1)CCCC[C@@H]2SC[C@]12CC[C@H]3CCC[C@@H]3[C@@H]1CC2

36
C11H22N2S
H -0.083 4.530 -0.369
H 1.934 4.539 -1.675
N 1.287 3.777 -1.820
N -0.386 -3.222 -0.022
S -0.492 0.790 0.796
C 0.123 -0.921 0.828
C 0.992 -2.652 2.542
C 0.396 3.591 -0.677
H 0.929 3.177 0.178
H 1.427 -2.671 3.543
H 0.265 -4.977 0.823
C -0.666 2.630 -1.231
C -0.151 -3.661 2.477
H 0.067 -4.521 3.113
C -0.447 -4.187 1.068
H -1.048 -3.197 2.895
H -1.300 -1.473 -0.678
H 1.007 -0.947 0.181
H -1.436 -4.651 1.069
H 0.557 -3.150 -0.376
H -0.285 -0.978 2.931
H 1.357 -0.527 2.521
C 0.375 4.032 -2.931
H -0.352 2.033 -3.301
H 1.793 -2.941 1.854
C -0.317 1.171 -0.966
C -0.663 2.923 -2.754
H -0.111 5.015 -2.852
C -0.911 -1.893 0.251
H 0.895 3.982 -3.886
H -0.976 0.524 -1.546
H -1.760 -1.974 0.933
H 0.715 0.985 -1.272
H -1.641 2.844 -0.793
H -1.645 3.215 -3.121
C 0.550 -1.215 2.264

Structure: C1CC[C@H](SC[C@@H]2CCNC2)CNC1